# Isomers, computed (isolated molecules, 298.15 K)

## C6H8O3 (±0.008 eV)

isomer: enthalpy above the lowest of these (eV)
- CC(=O)O/C=C\C=C\O: 0.006
- CC(=O)O/C=C\C=C/O: 0.000
- CC(=O)O/C=C/C=C/O: 0.036
- CC(=O)O/C=C/C=C\O: 0.045

## C15H13Cl (±0.03 eV)

- CC#C/C=C/C=C/C=C/c1ccc(Cl)cc1: 2.259
- C=CCc1cccc(-c2ccc(Cl)cc2)c1: 0.000

## C19H30N4 (±0.014 eV)

- CN(C/C=C/[C@@H]1CN[C@H]2[C@H]1C[C@@H]2C(C)(C)C)c1cnccc1N: 1.001
- CN(C/C=C/[C@@H]1CN[C@@H]2[C@@H]1C[C@H]2C(C)(C)C)c1cnccc1N: 0.979
- CN(C/C=C/[C@@H]1CN[C@H]2[C@@H]1C[C@@H]2C(C)(C)C)c1cnccc1N: 0.000
- CN(C/C=C/[C@@H]1CN[C@@H]2[C@@H]1C[C@@H]2C(C)(C)C)c1cnccc1N: 1.135

## C9H11NS (±0.009 eV)

- CC/C=C/C=N/c1cccs1: 0.000
- CC/C=C/C=N\c1cccs1: 0.126
- CC/C=C\C=N/c1cccs1: 0.209
- CC/C=C\C=N\c1cccs1: 0.002